# Computed electron affinities of radicals (gas phase, 298.15 K, from a machine-learned potential, ±0.02 eV)

radical,anion,electron affinity (eV)
[NH]CCC(=N)C1CO1,N=C(CC[NH-])C1CO1,1.186
N=C(CC[O])C1CO1,N=C(CC[O-])C1CO1,2.391
N=C(CCl)C([O])=O,N=C(CCl)C(=O)[O-],4.200